Conformers of C[C@@H]1CC[C@@H]2[C@H](/N=C/c3cc(CCO)c[nH]3)CCN[C@@H]2C1, computed (isolated molecules, atoms numbered as in the SMILES, hydrogens last, from a machine-learned potential, ±0.1 kcal/mol)

| conformer | shape | relative energy (kcal/mol) |
| --- | --- | --- |
| 1 | C5-C6-N7-C8 115°; N7-C8-C9-C10 180°; C10-C11-C12-C13 76°; C11-C12-C13-O14 60°; C12-C13-O14-H38 -52°; C1 on C2 axial; C6 on C5 equatorial; N19 on C20 axial; C4 on C5 axial; N7 on C6 equatorial; C21 on C20 equatorial | 0.00 |
| 2 | C5-C6-N7-C8 113°; N7-C8-C9-C10 179°; C10-C11-C12-C13 60°; C11-C12-C13-O14 60°; C12-C13-O14-H38 56°; C1 on C2 axial; C6 on C5 equatorial; N19 on C20 axial; C4 on C5 axial; N7 on C6 equatorial; C21 on C20 equatorial | 2.75 |
| 3 | C5-C6-N7-C8 117°; N7-C8-C9-C10 -179°; C10-C11-C12-C13 78°; C11-C12-C13-O14 61°; C12-C13-O14-H38 -53° | 3.79 |
| 4 | C5-C6-N7-C8 -122°; N7-C8-C9-C10 -178°; C10-C11-C12-C13 78°; C11-C12-C13-O14 61°; C12-C13-O14-H38 -53° | 4.92 |